Electron affinities of radicals, calculated (gas phase, 298.15 K, ±3 kJ/mol):

radical	anion	electron affinity (kJ/mol)
[CH2]C(=O)c1c[nH]c2cc(C3CC3)ccc12	[CH2-]C(=O)c1c[nH]c2cc(C3CC3)ccc12	177
CC(=O)C1=C[N]c2cc(C3CC3)ccc21	CC(=O)c1c[n-]c2cc(C3CC3)ccc12	288